**Bonds broken and formed (calculated, isolated molecules, 298.15 K, bond dissociation enthalpies in kJ/mol, from a machine-learned potential, ±2 kJ/mol)**

CS(=O)(=O)CSCC#N + OO (hydrogen peroxide) -> N#CCSCO + CS(=O)(=O)O: ΔH -269.4 kJ/mol
  broken: C-S in CS(=O)(=O)CSCC#N 274.3, O-O in OO (hydrogen peroxide) 209.5
  formed: C-O in N#CCSCO 374.9, S-O in CS(=O)(=O)O 378.3

CS(=O)(=O)CSCS + ClCl (chlorine) -> O=S(=O)(CCl)CSCS + Cl (hydrogen chloride): ΔH -96.3 kJ/mol
  broken: C-H in CS(=O)(=O)CSCS 438.7, Cl-Cl in ClCl (chlorine) 242.0
  formed: C-Cl in O=S(=O)(CCl)CSCS 345.9, H-Cl in Cl (hydrogen chloride) 431.1

CSCCl + S (hydrogen sulfide) -> CS (methanethiol) + SCCl: ΔH 19.2 kJ/mol
  broken: C-S in CSCCl 315.3, S-H in S (hydrogen sulfide) 380.5
  formed: C-S in CS (methanethiol) 311.1, S-H in SCCl 365.5